Geometry and vibrations of Cc1cnc(OC(F)(F)F)c(C=O)c1S(=O)(=O)c1cnccn1, C12H8F3N3O4S (calculated, isolated molecules, Å, at the energy minimum)

31
Cc1cnc(OC(F)(F)F)c(C=O)c1S(=O)(=O)c1cnccn1
C -2.4180 1.7934 -0.5638
C -1.3366 1.3417 0.3749
C -0.7745 2.2708 1.2477
N 0.1917 2.0094 2.1320
C 0.6572 0.7874 2.1573
O 1.6659 0.4441 3.0283
C 2.2151 1.3891 3.8462
F 1.3346 1.8973 4.6926
F 3.1541 0.7708 4.5396
F 2.7743 2.3770 3.1675
C 0.2202 -0.2552 1.3409
C 0.9491 -1.5721 1.4094
O 1.6891 -1.9199 0.5236
C -0.8144 0.0422 0.4586
S -1.4925 -1.3224 -0.4707
O -2.8052 -0.9754 -0.9064
O -1.2720 -2.5073 0.3039
C -0.4263 -1.4111 -1.8888
C 0.2871 -2.5691 -2.1666
N 1.0523 -2.6457 -3.2581
C 1.0999 -1.5559 -4.0208
C 0.3966 -0.3919 -3.7120
N -0.3836 -0.3150 -2.6378
H -2.2008 1.4865 -1.5837
H -2.4888 2.8786 -0.5255
H -3.3804 1.3674 -0.2927
H -1.1329 3.2918 1.2354
H 0.8155 -2.1633 2.3244
H 0.2426 -3.4243 -1.5089
H 1.7191 -1.6042 -4.9061
H 0.4617 0.4852 -4.3406

Harmonic vibrations (cm^-1): 18, 26, 38, 50, 64, 78, 88, 114, 144, 150, 170, 182, 207, 215, 230, 268, 278, 310, 326, 337, 363, 386, 408, 417, 450, 478, 503, 523, 551, 554, 595, 618, 624, 631, 660, 686, 719, 764, 772, 795, 816, 860, 871, 937, 950, 969, 980, 1002, 1020, 1033, 1057, 1061, 1071, 1148, 1184, 1190, 1199, 1219, 1234, 1259, 1263, 1274, 1295, 1316, 1334, 1387, 1410, 1413, 1426, 1429, 1473, 1490, 1492, 1506, 1575, 1611, 1614, 1617, 1757, 3013, 3059, 3140, 3146, 3183, 3186, 3202, 3222
Zero-point energy: 530 kJ/mol
Entropy at 298.15 K (vibrations below 60 cm^-1 counted as 60): 617.2 J/(mol K)
Rotational constants (GHz): 0.449, 0.153, 0.139